Reaction thermochemistry (calculated, gas phase, 298.15 K, ±3 kJ/mol)

{"reaction": "C=CC(CC(=O)O)SC=CC1CCC1 + Cl (hydrogen chloride) ⇌ CC(Cl)C(CC(=O)O)SC=CC1CCC1", "type": "addition of hydrogen chloride to the C=C bond", "delta_h_kj_per_mol": -73}
{"reaction": "C=CC(CC(=O)O)SC=CC1CCC1 + Br (hydrogen bromide) ⇌ C=CC(CC(=O)O)SCC(Br)C1CCC1", "type": "addition of hydrogen bromide to the C=C bond", "delta_h_kj_per_mol": -80}
{"reaction": "CSc1cncc(O)c1N + O[N+](=O)[O-] (nitric acid) ⇌ CSc1c([N+](=O)[O-])ncc(O)c1N + O (water)", "type": "nitration of the aromatic ring with nitric acid", "delta_h_kj_per_mol": -114}
{"reaction": "CSc1cncc(O)c1N + ClCl (chlorine) ⇌ CSc1c(Cl)ncc(O)c1N + Cl (hydrogen chloride)", "type": "chlorination of the aromatic ring", "delta_h_kj_per_mol": -123}
{"reaction": "NCc1c[nH]c2cc(O)ccc12 + ClCl (chlorine) ⇌ NC(Cl)c1c[nH]c2cc(O)ccc12 + Cl (hydrogen chloride)", "type": "chlorination of a saturated carbon", "delta_h_kj_per_mol": -148}
{"reaction": "NCc1c[nH]c2cc(O)ccc12 + ClCl (chlorine) ⇌ NCc1c(Cl)[nH]c2cc(O)ccc12 + Cl (hydrogen chloride)", "type": "chlorination of the aromatic ring", "delta_h_kj_per_mol": -119}
{"reaction": "C=CCCC([SiH3])C=C + O (water) ⇌ C=CC([SiH3])CCCCO", "type": "addition of water to the C=C bond", "delta_h_kj_per_mol": -31}
{"reaction": "C=CCCC([SiH3])C=C + Cl (hydrogen chloride) ⇌ C=CCCC([SiH3])CCCl", "type": "addition of hydrogen chloride to the C=C bond", "delta_h_kj_per_mol": -50}
{"reaction": "COC(N)C(=O)NCN + ClCl (chlorine) ⇌ COC(N)C(=O)NC(N)Cl + Cl (hydrogen chloride)", "type": "chlorination of a saturated carbon", "delta_h_kj_per_mol": -130}
{"reaction": "COC(N)C(=O)NCN + ClCl (chlorine) ⇌ COC(N)(Cl)C(=O)NCN + Cl (hydrogen chloride)", "type": "chlorination of a saturated carbon", "delta_h_kj_per_mol": -137}
{"reaction": "Nc1ccc(C(O)C=CC(=O)C2CC2)cc1 + C=CC=C (1,3-butadiene) ⇌ Nc1ccc(C(O)C2CC=CCC2C(=O)C2CC2)cc1", "type": "Diels-Alder reaction with 1,3-butadiene", "delta_h_kj_per_mol": -163}
{"reaction": "Nc1ccc(C(O)C=CC(=O)C2CC2)cc1 + ClCl (chlorine) ⇌ Nc1ccc(C(O)C=CC(=O)C2CC2)c(Cl)c1 + Cl (hydrogen chloride)", "type": "chlorination of the aromatic ring", "delta_h_kj_per_mol": -125}